Deprotonation enthalpies, computed (isolated molecules, 298.15 K, ±1.8 kJ/mol)

CC(N)CC(=O)O:

ion formed,atom,deprotonation enthalpy (kJ/mol)
CC(N)CC(=O)[O-],O,1432.0
CC(N)[CH-]C(=O)O,C,1528.0

CC(N)CCC#N:

ion formed,atom,deprotonation enthalpy (kJ/mol)
CC(N)C[CH-]C#N,C,1549.9
CC([NH-])CCC#N,N,1596.7

CC(N)CCO:

ion formed,atom,deprotonation enthalpy (kJ/mol)
CC(N)CC[O-],O,1556.0
CC([NH-])CCO,N,1585.1